Reaction enthalpies from bond strengths (calculated, isolated molecules, 298.15 K, bond dissociation enthalpies in kJ/mol, from a machine-learned potential, ±3 kJ/mol)

C=CCC(C=C)NC=Cc1ccc(F)cc1 + chlorine (ClCl) -> hydrogen chloride (Cl) + C=CCC(C=C)NC=Cc1ccc(F)cc1Cl; broken H-C in C=CCC(C=C)NC=Cc1ccc(F)cc1 472.9, Cl-Cl in chlorine (ClCl) 242.0; formed H-Cl in hydrogen chloride (Cl) 431.1, C-Cl in C=CCC(C=C)NC=Cc1ccc(F)cc1Cl 405.1; ΔH 714.9 - 836.2 = -121.3 kJ/mol